## Computed electron affinities of radicals (isolated molecules, 298.15 K, from a machine-learned potential, ±0.02 eV)

radical	anion	electron affinity (eV)
[CH2]C(=O)NCC(C)CC(C)C	[CH2-]C(=O)NCC(C)CC(C)C	1.666
CC#CC(=O)[C]1CO1	CC#CC(=O)[C-]1CO1	1.699
[CH2]C(=O)NC=COCC(=C)S(C)=O	C=C(COC=CNC([CH2-])=O)S(C)=O	1.862
[S]C1CCCCN1	[S-]C1CCCCN1	2.188
CN(C)CC[CH]C(=O)N=[N+]=[N-]	CN(C)CC[CH-]C(=O)N=[N+]=[N-]	2.211
[CH2]S(=O)C(=C)COC=CNC(C)=O	C=C(COC=CNC(C)=O)S([CH2-])=O	2.491
CC([O])c1ccc(C#N)cc1	CC([O-])c1ccc(C#N)cc1	2.684
CC(=O)[N]CC(C)CC(C)C	CC(=O)[N-]CC(C)CC(C)C	2.688
C=C(COC=C[N]C(C)=O)S(C)=O	C=C(COC=C[N-]C(C)=O)S(C)=O	2.799
[C]#CCc1cccc(C[N+](=O)[O-])c1	[C-]#CCc1cccc(C[N+](=O)[O-])c1	3.306
[NH]S(=O)(=O)C#Cc1nc(F)nc2c1ccc1ccccc12	[NH-]S(=O)(=O)C#Cc1nc(F)nc2c1ccc1ccccc12	4.141